Computed reaction energies (gas phase, 298.15 K, from a machine-learned potential, ±0.6 kcal/mol)

reaction	type	ΔH (kcal/mol)
C[Si](C)(C)CCOO + [H][H] = C[Si](C)(C)CCO + O	reduction of the hydroperoxide with hydrogen	-74.7
C[Si](C)(C)CCOO + C = CC[Si](C)(C)C + COO	exchange of groups with methane	6.8
C=Cc1cc(C(=O)O)[nH]n1 + Br = CC(Br)c1cc(C(=O)O)[nH]n1	addition of hydrogen bromide to the C=C bond	-15.8
C=CC1=NNCC1 + ClCl = C=CC1=NNC(Cl)C1 + Cl	chlorination of a saturated carbon	-34.0
C=CC1=NNCC1 + C = C=C + CC1=NNCC1	exchange of groups with methane	8.3
CC1CC1C(C)(C)C + C = CC(C)C + CC1CC1C	exchange of groups with methane	4.4
CC1CC1C(C)(C)C + ClCl = CC1CC1C(C)(C)CCl + Cl	chlorination of a saturated carbon	-29.0
CC(=O)Nc1nc(Cc2ccccc2)co1 + O[N+](=O)[O-] = CC(=O)Nc1nc(Cc2ccccc2)c([N+](=O)[O-])o1 + O	nitration of the aromatic ring with nitric acid	-24.9
CC(=O)Nc1nc(Cc2ccccc2)co1 + C = CC(=O)Nc1nc(C)co1 + Cc1ccccc1	exchange of groups with methane	2.0
Nc1ccc(CC=C=O)cc1 + ClCl = Nc1ccc(C(Cl)C=C=O)cc1 + Cl	chlorination of a saturated carbon	-30.2
Nc1ccc(CC=C=O)cc1 + O[N+](=O)[O-] = Nc1ccc(CC=C=O)c([N+](=O)[O-])c1 + O	nitration of the aromatic ring with nitric acid	-29.2
NCC(O)C=CC(=O)c1ccc([N+](=O)[O-])cc1 = NC=CC=CC(=O)c1ccc([N+](=O)[O-])cc1 + O	loss of water	0.4
NCC(O)C=CC(=O)c1ccc([N+](=O)[O-])cc1 + ClCl = NCC(O)C=CC(=O)c1ccc([N+](=O)[O-])cc1Cl + Cl	chlorination of the aromatic ring	-24.9
COc1nc(F)c[nH]1 + ClCl = Fc1c[nH]c(OCCl)n1 + Cl	chlorination of a saturated carbon	-28.5
COc1nc(F)c[nH]1 + ClCl = COc1nc(F)c(Cl)[nH]1 + Cl	chlorination of the aromatic ring	-24.2